A relaxed molecule, calculated positions (Å). Atoms in no particular order

atom x y z
O1 -0.145 3.401 -0.288
C2 1.680 -0.554 -0.225
C3 -1.344 2.947 -0.919
H4 -0.888 -3.408 3.336
H5 -2.039 -2.586 1.344
H6 2.696 -0.511 0.161
C7 -0.026 2.668 -1.503
C8 -0.353 -2.852 2.580
C9 1.069 0.807 -0.284
C10 -0.319 -1.624 0.424
H11 1.031 1.387 0.630
H12 0.276 3.269 -2.353
O13 1.002 -1.428 0.687
C14 -0.985 -2.404 1.498
C15 0.579 1.322 -1.413
Br16 -0.579 -2.660 -1.296
H17 0.613 0.747 -2.332
H18 1.693 -1.017 -1.214
H19 -1.964 3.727 -1.341
H20 0.701 -2.673 2.725
H21 -1.855 2.147 -0.399
H22 -0.845 -0.703 0.179

Bonds of each atom but hydrogen, with their lengths:
O1: C3 1.429, C7 1.424
C2: H6 1.088, C9 1.493, O13 1.434, H18 1.092
C3: O1 1.429, C7 1.468, H19 1.082, H21 1.082
C7: O1 1.424, C3 1.468, H12 1.084, C15 1.478
C8: H4 1.080, C14 1.331, H20 1.079
C9: C2 1.493, H11 1.083, C15 1.334
C10: O13 1.361, C14 1.485, Br16 2.025, H22 1.089
O13: C2 1.434, C10 1.361
C14: H5 1.081, C8 1.331, C10 1.485
C15: C7 1.478, C9 1.334, H17 1.085
Br16: C10 2.025

Double bonds: C8=C14, C9=C15

C10 [C@H]: H22, Br16, O13 anticlockwise seen from C14
C9=C15 E: C2 and C7 on opposite sides

SMILES: C=C[C@H](Br)OC/C=C/[C@H]1CO1

Atoms in the order of the SMILES: C8, C14, C10, Br16, O13, C2, C9, C15, C7, C3, O1